Computed conformers (gas phase, atoms numbered as in the SMILES, hydrogens last, ±0.1 kcal/mol):

**Cc1ccc(-c2ccc(N(C)C)cc2)cc1**

| conformer | shape | relative energy (kcal/mol) |
| --- | --- | --- |
| 1 | C4-C5-C6-C7 37°; C8-C9-N10-C11 -18° | 0.00 |
| 2 | C4-C5-C6-C7 143°; C8-C9-N10-C11 48° | 0.35 |
| 3 | C4-C5-C6-C7 -143°; C8-C9-N10-C11 48° | 0.48 |

**N#CCC(=N)OCC(N)=O**

| conformer | shape | relative energy (kcal/mol) |
| --- | --- | --- |
| 1 | C2-C3-C4-N5 117°; C3-C4-O6-C7 170°; C4-O6-C7-C8 -73°; O6-C7-C8-N9 -24°; C7-C8-N9-H16 180° | 0.00 |
| 2 | C2-C3-C4-N5 144°; C3-C4-O6-C7 175°; C4-O6-C7-C8 -163°; O6-C7-C8-N9 12°; C7-C8-N9-H16 -2° | 0.46 |
| 3 | C2-C3-C4-N5 125°; C3-C4-O6-C7 175°; C4-O6-C7-C8 77°; O6-C7-C8-N9 28°; C7-C8-N9-H16 -3° | 2.30 |

**C=C[C@@H](C#CC)C[C@@H](F)C=C**

| conformer | shape | relative energy (kcal/mol) |
| --- | --- | --- |
| 1 | C1-C2-C3-C4 -2°; C2-C3-C7-C8 174°; C3-C7-C8-F9 175°; C7-C8-C10-C11 113° | 0.00 |
| 2 | C1-C2-C3-C4 126°; C2-C3-C7-C8 65°; C3-C7-C8-F9 61°; C7-C8-C10-C11 -117° | 0.34 |
| 3 | C1-C2-C3-C4 123°; C2-C3-C7-C8 178°; C3-C7-C8-F9 174°; C7-C8-C10-C11 113° | 0.43 |
| 4 | C1-C2-C3-C4 126°; C2-C3-C7-C8 64°; C3-C7-C8-F9 58°; C7-C8-C10-C11 11° | 1.25 |
| 5 | C1-C2-C3-C4 126°; C2-C3-C7-C8 64°; C3-C7-C8-F9 58°; C7-C8-C10-C11 11° | 1.25 |

**O=[N+]([O-])c1ccc(F)nc1CCO**

| conformer | shape | relative energy (kcal/mol) |
| --- | --- | --- |
| 1 | O1-N2-C4-C5 154°; N9-C10-C11-C12 15°; C10-C11-C12-O13 -71°; C11-C12-O13-H20 68°; hydrogen bond O13-H···N9 2.16 Å | 0.00 |
| 2 | O1-N2-C4-C5 151°; N9-C10-C11-C12 96°; C10-C11-C12-O13 61°; C11-C12-O13-H20 67° | 0.80 |
| 3 | O1-N2-C4-C5 -143°; N9-C10-C11-C12 70°; C10-C11-C12-O13 -71°; C11-C12-O13-H20 40°; hydrogen bond O13-H···N9 2.14 Å | 1.15 |
| 4 | O1-N2-C4-C5 -19°; N9-C10-C11-C12 107°; C10-C11-C12-O13 -52°; C11-C12-O13-H20 -57° | 1.92 |